Tautomers (computed, gas phase, 298.15 K, machine-learned potential, ±1.5 kJ/mol)

tautomer A,tautomer B,ΔH (A to B) (kJ/mol),ΔG (A to B) (kJ/mol)
CC(=O)CC=NCBr,C=C(O)C=CNCBr,25,30
CC(=O)CC=NCBr,C=C(O)CC=NCBr,45,50
CC(=O)CC=NCBr,CC(=O)C=CNCBr,-42,-38
CC(=O)CC=NCBr,CC(O)=CC=NCBr,-17,-11
COC(=O)c1cccc(C(=O)CF)c1,COC(=O)c1cccc(C(O)=CF)c1,32,34